**Bond dissociation enthalpy by substituent (calculated, gas phase, 298.15 K, from a machine-learned potential, ±2 kJ/mol)**

substituent	molecule	product	bond dissociation enthalpy (kJ/mol)
isopropyl	CC(C)C(=S)CS(C)(=O)=O	CC(C)[C]=S + [CH2]S(C)(=O)=O	363
H	CS(=O)(=O)CC=S	[CH2]S(C)(=O)=O + [CH]=S	362
bromo	CS(=O)(=O)CC(=S)Br	[CH2]S(C)(=O)=O + S=[C]Br	350
aminomethyl	CS(=O)(=O)CC(=S)CN	[CH2]S(C)(=O)=O + NC[C]=S	363
methoxy	COC(=S)CS(C)(=O)=O	CO[C]=S + [CH2]S(C)(=O)=O	380